Calculated heats of reaction (isolated molecules, 298.15 K, ±3 kJ/mol)

reaction,reaction enthalpy (kJ/mol)
OCc1ccccc1Cc1ccccc1 + methane (C) ⇌ methanol (CO) + Cc1ccccc1Cc1ccccc1,22
OCc1ccccc1Cl + chlorine (ClCl) ⇌ OCc1c(Cl)cccc1Cl + hydrogen chloride (Cl),-116
OCc1ccccc1F + methane (C) ⇌ methanol (CO) + Cc1ccccc1F,16
OCc1ccccc1S ⇌ O=Cc1ccccc1S + hydrogen ([H][H]),61
Oc1ccccc1-c1ccccc1 + chlorine (ClCl) ⇌ Oc1ccccc1-c1ccccc1Cl + hydrogen chloride (Cl),-117
Oc1ccccc1C(F)(F)F + chlorine (ClCl) ⇌ Oc1cc(Cl)ccc1C(F)(F)F + hydrogen chloride (Cl),-120
Oc1ccccc1F + chlorine (ClCl) ⇌ Oc1cccc(Cl)c1F + hydrogen chloride (Cl),-111
Oc1ccccc1O + nitric acid (O[N+](=O)[O-]) ⇌ O=[N+]([O-])c1cccc(O)c1O + water (O),-143
Sc1ccccc1-c1ccccc1 + nitric acid (O[N+](=O)[O-]) ⇌ O=[N+]([O-])c1ccc(-c2ccccc2)c(S)c1 + water (O),-126
Sc1ccccc1Br + chlorine (ClCl) ⇌ Sc1cc(Cl)ccc1Br + hydrogen chloride (Cl),-120
Sc1ccccc1Cc1ccccc1 + nitric acid (O[N+](=O)[O-]) ⇌ O=[N+]([O-])c1ccc(S)c(Cc2ccccc2)c1 + water (O),-128
Sc1ccccc1Cl + chlorine (ClCl) ⇌ Sc1cc(Cl)ccc1Cl + hydrogen chloride (Cl),-119